Bond strengths (calculated, gas phase, 298.15 K, ±0.5 kcal/mol)

**C#CC1CN1c1ccc(N)cc1**

bond: radicals formed | bond dissociation enthalpy (kcal/mol)
- N-H: C#CC1CN1c1ccc([NH])cc1 + hydrogen atom, [H] | 88.0
- C-N: C#CC1C[N]1 + Nc1cc[c]cc1 | 95.2
- C-H: C#C[C]1CN1c1ccc(N)cc1 + hydrogen atom, [H] | 96.0
- C-H: C#CC1[CH]N1c1ccc(N)cc1 + hydrogen atom, [H] | 103.3
- C-N: C#CC1CN1c1cc[c]cc1 + amino radical, [NH2] | 103.4
- C-H: C#CC1CN1c1c[c]c(N)cc1 + hydrogen atom, [H] | 112.8
- C-H: C#CC1CN1c1[c]cc(N)cc1 + hydrogen atom, [H] | 113.4
- C-C: [C]#C + Nc1ccc(N2[CH]C2)cc1 | 128.7
- C-H: [C]#CC1CN1c1ccc(N)cc1 + hydrogen atom, [H] | 130.9

**C#CCC1CN1C(=O)OC**

- C-C: C#C[CH2] + COC(=O)N1[CH]C1 | 86.1
- C-O: C#CCC1CN1C([O])=O + methyl radical, [CH3] | 86.9
- C-H: C#C[CH]C1CN1C(=O)OC + hydrogen atom, [H] | 88.3
- C-N: C#CCC1C[N]1 + CO[C]=O | 90.2
- C-H: C#CCC1CN1C(=O)O[CH2] + hydrogen atom, [H] | 99.5
- C-O: C#CCC1CN1[C]=O + methoxy radical, C[O] | 100.5
- C-H: C#CCC1[CH]N1C(=O)OC + hydrogen atom, [H] | 106.6
- C-H: C#CC[C]1CN1C(=O)OC + hydrogen atom, [H] | 106.6
- C-C: [C]#C + [CH2]C1CN1C(=O)OC | 123.2
- C-H: [C]#CCC1CN1C(=O)OC + hydrogen atom, [H] | 133.5

**C#CCC1CN1CCO**

- C-N: C#CCC1C[N]1 + [CH2]CO | 83.7
- C-C: C#CCC1CN1[CH2] + [CH2]O | 85.7
- C-C: C#C[CH2] + OCCN1[CH]C1 | 86.1
- C-H: C#C[CH]C1CN1CCO + hydrogen atom, [H] | 88.6
- C-H: C#CCC1CN1C[CH]O + hydrogen atom, [H] | 95.6
- C-H: C#CCC1CN1[CH]CO + hydrogen atom, [H] | 96.4
- C-O: C#CCC1CN1C[CH2] + hydroxyl radical, [OH] | 97.3
- C-H: C#CCC1[CH]N1CCO + hydrogen atom, [H] | 106.1
- C-H: C#CC[C]1CN1CCO + hydrogen atom, [H] | 106.2
- O-H: C#CCC1CN1CC[O] + hydrogen atom, [H] | 107.5
- C-C: [C]#C + [CH2]C1CN1CCO | 123.7
- C-H: [C]#CCC1CN1CCO + hydrogen atom, [H] | 133.6

**C#CCN1CC1C#C**

- C-N: C#C[CH2] + C#CC1C[N]1 | 67.7
- C-H: C#C[CH]N1CC1C#C + hydrogen atom, [H] | 85.1
- C-H: C#CCN1C[C]1C#C + hydrogen atom, [H] | 97.2
- C-H: C#CCN1[CH]C1C#C + hydrogen atom, [H] | 105.1
- C-C: [C]#C + C#CC1CN1[CH2] | 119.8
- C-C: C#CCN1[CH]C1 + [C]#C | 129.5
- C-H: [C]#CC1CN1CC#C + hydrogen atom, [H] | 132.2
- C-H: [C]#CCN1CC1C#C + hydrogen atom, [H] | 133.1

**C#CCN1CC1c1ccc(C(F)(F)F)cc1**

- C-N: C#C[CH2] + FC(F)(F)c1ccc(C2C[N]2)cc1 | 68.5
- C-H: C#C[CH]N1CC1c1ccc(C(F)(F)F)cc1 + hydrogen atom, [H] | 85.2
- C-H: C#CCN1C[C]1c1ccc(C(F)(F)F)cc1 + hydrogen atom, [H] | 97.7
- C-H: C#CCN1[CH]C1c1ccc(C(F)(F)F)cc1 + hydrogen atom, [H] | 105.1
- C-C: C#CCN1CC1c1cc[c]cc1 + F[C](F)F | 111.2
- C-C: C#CCN1[CH]C1 + FC(F)(F)c1cc[c]cc1 | 111.3
- C-H: C#CCN1CC1c1c[c]c(C(F)(F)F)cc1 + hydrogen atom, [H] | 113.9
- C-H: C#CCN1CC1c1[c]cc(C(F)(F)F)cc1 + hydrogen atom, [H] | 114.3
- C-F: C#CCN1CC1c1ccc([C](F)F)cc1 + fluorine atom, [F] | 119.4
- C-C: [C]#C + [CH2]N1CC1c1ccc(C(F)(F)F)cc1 | 119.9
- C-H: [C]#CCN1CC1c1ccc(C(F)(F)F)cc1 + hydrogen atom, [H] | 133.1

**C#CCN1CC1c1ccc(C)cc1**

- C-N: C#C[CH2] + Cc1ccc(C2C[N]2)cc1 | 67.9
- C-H: C#C[CH]N1CC1c1ccc(C)cc1 + hydrogen atom, [H] | 84.8
- C-H: C#CCN1CC1c1ccc([CH2])cc1 + hydrogen atom, [H] | 90.0
- C-H: C#CCN1C[C]1c1ccc(C)cc1 + hydrogen atom, [H] | 97.7
- C-C: C#CCN1CC1c1cc[c]cc1 + methyl radical, [CH3] | 103.3
- C-H: C#CCN1[CH]C1c1ccc(C)cc1 + hydrogen atom, [H] | 105.0
- C-C: C#CCN1[CH]C1 + Cc1cc[c]cc1 | 110.7
- C-H: C#CCN1CC1c1c[c]c(C)cc1 + hydrogen atom, [H] | 112.5
- C-H: C#CCN1CC1c1[c]cc(C)cc1 + hydrogen atom, [H] | 112.6
- C-C: [C]#C + [CH2]N1CC1c1ccc(C)cc1 | 119.6
- C-H: [C]#CCN1CC1c1ccc(C)cc1 + hydrogen atom, [H] | 132.9

**C#CCN1CC1c1ccc(OC)cc1**

- C-O: C#CCN1CC1c1ccc([O])cc1 + methyl radical, [CH3] | 63.1
- C-N: C#C[CH2] + COc1ccc(C2C[N]2)cc1 | 68.0
- C-H: C#C[CH]N1CC1c1ccc(OC)cc1 + hydrogen atom, [H] | 84.7
- C-H: C#CCN1CC1c1ccc(O[CH2])cc1 + hydrogen atom, [H] | 97.4
- C-H: C#CCN1C[C]1c1ccc(OC)cc1 + hydrogen atom, [H] | 98.2
- C-O: C#CCN1CC1c1cc[c]cc1 + methoxy radical, C[O] | 101.7
- C-H: C#CCN1[CH]C1c1ccc(OC)cc1 + hydrogen atom, [H] | 105.0
- C-C: C#CCN1[CH]C1 + COc1cc[c]cc1 | 111.2
- C-H: C#CCN1CC1c1c[c]c(OC)cc1 + hydrogen atom, [H] | 112.3
- C-H: C#CCN1CC1c1[c]cc(OC)cc1 + hydrogen atom, [H] | 112.7
- C-C: [C]#C + [CH2]N1CC1c1ccc(OC)cc1 | 119.6
- C-H: [C]#CCN1CC1c1ccc(OC)cc1 + hydrogen atom, [H] | 132.9

**C1CC(N2CC2)C1**

- C-N: [CH]1CCC1 + C1C[N]1 | 81.8
- C-H: C1C[C](N2CC2)C1 + hydrogen atom, [H] | 95.1
- C-H: [CH]1CC(N2CC2)C1 + hydrogen atom, [H] | 100.3
- C-H: [CH]1CCC1N1CC1 + hydrogen atom, [H] | 101.4
- C-H: [CH]1CN1C1CCC1 + hydrogen atom, [H] | 104.7